**Computed bonds broken and formed (gas phase, 298.15 K, bond dissociation enthalpies in kJ/mol, ±2 kJ/mol)**

C#CCN=CCCc1ccccc1 + hydrogen fluoride (F) → fluorobenzene (Fc1ccccc1) + C#CCN=CCC
Broken: C-C in C#CCN=CCCc1ccccc1 431, F-H in hydrogen fluoride (F) 570
Formed: C-F in fluorobenzene (Fc1ccccc1) 530, C-H in C#CCN=CCC 430
ΔH = 1001 - 960 = 41 kJ/mol

FC(F)(F)CCc1ccccc1 + hydrogen fluoride (F) → FCCC(F)(F)F + benzene (c1ccccc1)
Broken: C-C in FC(F)(F)CCc1ccccc1 433, F-H in hydrogen fluoride (F) 570
Formed: C-F in FCCC(F)(F)F 467, C-H in benzene (c1ccccc1) 471
ΔH = 1003 - 938 = 65 kJ/mol

NCCC(N)CCl + hydrogen sulfide (S) → NCCS + NCCCl
Broken: C-C in NCCC(N)CCl 340, S-H in hydrogen sulfide (S) 380
Formed: C-S in NCCS 317, C-H in NCCCl 375
ΔH = 720 - 692 = 28 kJ/mol